## Computed bond dissociation enthalpy by substituent (isolated molecules, 298.15 K, ±0.5 kcal/mol)

substituent: molecule, product, bond dissociation enthalpy (kcal/mol)
- formyl: O=CCC(=S)OCC1CC1, O=C[CH]C(=S)OCC1CC1 + [H], 85.5
- oxiranyl: S=C(CC1CO1)OCC1CC1, S=C([CH]C1CO1)OCC1CC1 + [H], 87.8
- methoxymethyl: COCCC(=S)OCC1CC1, COC[CH]C(=S)OCC1CC1 + [H], 88.2
- carboxymethyl: O=C(O)CCC(=S)OCC1CC1, O=C(O)C[CH]C(=S)OCC1CC1 + [H], 89.0
- tert-butyl: CC(C)(C)CC(=S)OCC1CC1, CC(C)(C)[CH]C(=S)OCC1CC1 + [H], 90.0
- H: CC(=S)OCC1CC1, [CH2]C(=S)OCC1CC1 + [H], 91.6
- methylsulfonyl: CS(=O)(=O)CC(=S)OCC1CC1, CS(=O)(=O)[CH]C(=S)OCC1CC1 + [H], 94.2

- dimethylamino: CN(C)C(C#N)C[SiH3], CN(C)[CH]C#N + [CH2][SiH3], 70.8
- carbamoyl: N#CC(C[SiH3])C(N)=O, N#C[CH]C(N)=O + [CH2][SiH3], 77.7
- chloro: N#CC(Cl)C[SiH3], N#C[CH]Cl + [CH2][SiH3], 77.9
- acetoxy: CC(=O)OC(C#N)C[SiH3], CC(=O)O[CH]C#N + [CH2][SiH3], 78.8
- allyl: C=CCC(C#N)C[SiH3], C=CC[CH]C#N + [CH2][SiH3], 78.9
- H: N#CCC[SiH3], [CH2]C#N + [CH2][SiH3], 79.6

- hydroxymethyl: O=CC1CCN(CO)CC1, O=CC1C[CH]N(CO)CC1 + [H], 91.6
- methyl: CN1CCC(C=O)CC1, CN1[CH]CC(C=O)CC1 + [H], 91.9
- aminomethyl: NCN1CCC(C=O)CC1, NCN1[CH]CC(C=O)CC1 + [H], 92.3
- carbamoyl: NC(=O)N1CCC(C=O)CC1, NC(=O)N1[CH]CC(C=O)CC1 + [H], 93.3
- methoxycarbonyl: COC(=O)N1CCC(C=O)CC1, COC(=O)N1[CH]CC(C=O)CC1 + [H], 93.5
- formyl: O=CC1CCN(C=O)CC1, O=CC1C[CH]N(C=O)CC1 + [H], 93.5
- mercapto: O=CC1CCN(S)CC1, O=CC1C[CH]N(S)CC1 + [H], 93.7
- carboxy: O=CC1CCN(C(=O)O)CC1, O=CC1C[CH]N(C(=O)O)CC1 + [H], 93.8
- cyano: N#CN1CCC(C=O)CC1, N#CN1[CH]CC(C=O)CC1 + [H], 94.6
- methylsulfonyl: CS(=O)(=O)N1CCC(C=O)CC1, CS(=O)(=O)N1[CH]CC(C=O)CC1 + [H], 94.7
- hydroxy: O=CC1CCN(O)CC1, O=CC1C[CH]N(O)CC1 + [H], 95.1
- trifluoromethyl: O=CC1CCN(C(F)(F)F)CC1, O=CC1C[CH]N(C(F)(F)F)CC1 + [H], 96.0